Distorted molecules, calculated positions (bohr), relaxed positions (bohr), forces (hartree/bohr, ±0.00018) and work on the way back, half of force times distance (hartree). Atoms in the order of the SMILES, hydrogens last

## CP(C)COC(=O)CC=O

21
positions, relaxed positions, forces, work
C 1.351 1.405 3.574 1.351 1.405 3.574 0.0004 -0.0002 0.0003 0.0000
P -1.615 -0.242 4.274 -1.615 -0.242 4.274 0.0000 0.0001 0.0000 0.0000
C -3.878 2.124 3.132 -3.878 2.124 3.132 -0.0003 -0.0009 -0.0004 0.0000
C -1.721 -2.476 1.601 -1.721 -2.476 1.601 -0.0002 -0.0002 0.0004 0.0000
O -1.327 -1.331 -0.848 -1.327 -1.331 -0.848 -0.0004 -0.0001 -0.0002 0.0000
C 0.969 -1.620 -1.870 0.969 -1.620 -1.870 0.0023 0.0008 0.0016 0.0000
O 2.684 -2.777 -0.919 2.684 -2.777 -0.919 -0.0005 -0.0001 0.0000 0.0000
C 1.110 -0.305 -4.392 1.110 -0.305 -4.392 0.0684 0.0567 0.0730 0.0000
C 3.755 -0.311 -5.455 3.755 -0.311 -5.455 0.0009 0.0016 0.0017 0.0000
O 4.703 1.532 -6.401 4.703 1.532 -6.401 0.0003 -0.0002 -0.0004 0.0000
H 1.367 2.214 1.679 1.367 2.214 1.679 0.0000 0.0001 -0.0001 0.0000
H 1.588 2.928 4.939 1.588 2.928 4.939 0.0000 -0.0002 -0.0002 0.0000
H 2.937 0.108 3.766 2.937 0.108 3.766 -0.0003 0.0002 0.0000 0.0000
H -3.462 2.727 1.208 -3.462 2.727 1.208 0.0000 0.0000 0.0001 0.0000
H -5.785 1.349 3.204 -5.785 1.349 3.204 0.0003 0.0002 0.0000 0.0000
H -3.812 3.756 4.380 -3.812 3.756 4.380 -0.0001 0.0006 0.0003 0.0000
H -0.322 -3.954 1.890 -0.322 -3.954 1.890 -0.0001 0.0000 -0.0001 0.0000
H -3.597 -3.318 1.524 -3.597 -3.318 1.524 0.0002 0.0002 -0.0001 0.0000
H 0.409 1.622 -4.246 0.409 1.622 -4.246 0.0014 0.0008 0.0013 0.0000
H 0.018 -1.194 -5.545 -0.131 -1.316 -5.701 -0.0729 -0.0593 -0.0768 0.0150
H 4.773 -2.118 -5.339 4.773 -2.118 -5.339 0.0003 -0.0003 -0.0003 0.0000

Sum of the work: 0.0150 hartree. Energy above the relaxed shape: 0.0132 hartree

## CC[C@@H]1C[C@H]1C1CCC1

25
positions, relaxed positions, forces, work
C -1.869 -4.348 3.312 -1.910 -4.303 3.414 -0.1152 -0.0232 0.0141 0.0026
C -1.945 -1.767 4.246 -1.818 -1.595 4.386 0.1339 0.0524 0.0388 0.0157
C 0.304 -0.088 2.949 0.108 -0.033 2.993 -0.2592 0.1146 -0.0391 0.0277
C -0.056 3.078 2.795 -0.196 2.785 2.810 -0.1814 -0.1319 -0.0033 0.0320
C -0.468 1.193 0.294 -0.588 1.151 0.510 -0.0873 0.0223 0.1778 0.0240
C 1.256 1.257 -1.545 1.277 1.217 -1.606 0.0445 0.0077 -0.0728 0.0025
C 0.949 2.896 -3.836 0.846 3.038 -3.853 -0.0107 0.1068 0.0315 0.0079
C 2.028 1.153 -5.549 1.906 0.971 -5.619 -0.3323 -0.1039 -0.0212 0.0305
C 1.150 -0.753 -3.446 1.305 -0.982 -3.536 0.0975 -0.1154 -0.0236 0.0218
H -0.317 -5.439 3.424 -0.077 -5.216 3.625 0.0642 -0.0248 -0.0015 0.0048
H -3.260 -5.470 4.606 -3.299 -5.428 4.435 0.0178 0.0134 -0.0229 0.0019
H -2.808 -4.447 1.415 -2.399 -4.336 1.414 0.0158 -0.0002 0.0129 0.0032
H -1.647 -1.201 6.343 -1.397 -1.587 6.409 0.0094 -0.0349 -0.0196 0.0073
H -3.615 -0.928 4.243 -3.670 -0.708 4.171 -0.0793 0.0380 -0.0300 0.0074
H 1.898 -0.727 3.006 2.034 -0.717 3.122 0.1828 -0.0707 0.0110 0.0127
H -2.245 3.778 4.115 -1.839 3.613 3.696 0.0794 -0.0193 -0.0470 0.0276
H 1.544 3.833 3.100 1.484 3.944 2.858 0.1104 0.0689 0.0194 -0.0018
H -2.525 1.129 -0.046 -2.537 0.881 -0.073 0.0134 -0.0050 -0.0053 0.0006
H 2.982 1.409 -0.682 3.179 1.496 -0.847 0.0534 0.0049 0.0117 0.0045
H -1.031 3.311 -3.906 -1.172 3.317 -4.168 -0.0133 -0.0030 -0.0155 0.0030
H 1.858 4.716 -3.892 1.781 4.869 -3.814 0.0036 0.0153 0.0094 0.0014
H 3.626 1.160 -5.903 3.936 1.183 -5.875 0.2756 0.0042 -0.0550 0.0420
H 0.756 0.577 -7.411 1.019 0.725 -7.457 0.0383 0.0250 0.0388 0.0060
H 2.652 -2.727 -3.259 2.624 -2.529 -3.225 -0.0382 0.0551 0.0025 0.0060
H -0.591 -1.735 -3.574 -0.593 -1.749 -3.765 -0.0231 0.0035 -0.0112 0.0011

Sum of the work: 0.2922 hartree. Energy above the relaxed shape: 0.2919 hartree

## C=C(/C=C\c1ccccc1)c1ccncc1

29
positions, relaxed positions, forces, work
C -5.183 3.229 2.615 -5.104 3.330 2.440 0.1245 0.0282 -0.0482 0.0106
C -3.610 1.797 0.910 -3.598 1.916 0.961 -0.0148 0.0775 0.0515 0.0058
C -4.748 -0.380 -0.302 -4.634 -0.371 -0.233 0.0736 0.0014 0.0179 0.0048
C -3.453 -2.463 -0.894 -3.430 -2.476 -1.000 -0.0203 -0.0381 -0.0474 0.0025
C -0.814 -3.205 -0.852 -0.754 -3.137 -0.685 0.0078 0.0619 0.1368 0.0138
C 0.508 -4.215 -2.733 0.525 -4.344 -2.659 0.1063 0.0119 0.1668 0.0063
C 2.991 -5.014 -2.203 3.069 -4.948 -2.438 0.0258 0.0314 -0.0450 0.0073
C 4.360 -4.039 -0.151 4.365 -4.394 -0.218 0.0470 -0.0891 -0.0593 0.0179
C 2.966 -3.298 1.854 3.094 -3.256 1.782 0.0202 0.0473 0.0552 0.0003
C 0.479 -2.664 1.834 0.553 -2.640 1.554 0.1049 -0.1461 -0.2769 0.0409
C -0.875 2.886 0.356 -0.993 2.788 0.407 -0.1174 -0.0601 -0.0262 0.0092
C -0.069 2.675 -2.076 0.028 2.632 -2.014 0.0771 0.0235 0.0130 0.0036
C 2.473 3.418 -2.491 2.454 3.532 -2.442 -0.0267 0.0032 -0.0075 0.0003
N 3.863 4.390 -0.660 3.918 4.553 -0.658 0.0168 -0.0075 0.0219 -0.0001
C 2.983 4.491 1.800 2.928 4.699 1.658 -0.1397 -0.0892 -0.1650 0.0063
C 0.389 3.940 2.220 0.521 3.859 2.278 0.0762 0.0144 0.0797 0.0068
H -7.004 2.708 2.804 -7.032 2.766 2.815 -0.0592 -0.0135 0.0135 0.0005
H -4.382 5.208 3.368 -4.444 5.077 3.266 -0.0245 -0.0522 -0.0143 0.0049
H -6.646 -0.278 -0.490 -6.662 -0.323 -0.522 -0.0583 -0.0033 -0.0080 0.0007
H -4.492 -4.000 -1.873 -4.571 -3.880 -1.963 -0.0052 0.0125 0.0077 0.0006
H -0.355 -4.608 -4.154 -0.480 -4.774 -4.386 -0.0932 -0.0489 -0.1785 0.0306
H 3.961 -5.736 -3.907 4.040 -5.853 -3.990 0.0009 -0.0026 0.0170 -0.0005
H 6.565 -4.750 -0.111 6.345 -4.860 -0.042 -0.0606 0.0288 0.0074 0.0053
H 4.205 -2.715 3.372 4.083 -2.850 3.523 -0.0093 -0.0009 0.0158 0.0018
H -0.382 -1.852 2.993 -0.436 -1.781 3.121 -0.1338 0.1196 0.1847 0.0197
H -1.048 2.040 -3.607 -1.045 1.806 -3.544 -0.0337 -0.0208 -0.0316 0.0014
H 3.222 3.393 -4.450 3.269 3.422 -4.316 -0.0001 -0.0002 0.0177 0.0012
H 3.997 5.568 2.673 4.129 5.518 3.099 0.1144 0.1081 0.1226 0.0310
H -0.307 3.948 4.209 -0.145 3.989 4.206 0.0014 0.0027 -0.0212 0.0002

Sum of the work: 0.2336 hartree. Energy above the relaxed shape: 0.2286 hartree

## C=C(C)C/C=C\S

17
positions, relaxed positions, forces, work
C 3.142 2.316 2.680 3.142 2.316 2.680 0.0023 -0.0034 0.0035 0.0000
C 1.138 1.567 1.348 1.138 1.567 1.348 0.0047 0.0264 -0.0092 0.0000
C -0.010 3.444 -0.590 -0.123 3.224 -0.572 -0.0926 -0.1687 0.0084 0.0239
C 0.015 -1.035 1.685 0.015 -1.035 1.685 -0.0031 0.0052 -0.0052 0.0000
C 0.390 -2.652 -0.612 0.390 -2.652 -0.612 -0.0001 -0.0006 -0.0010 0.0000
C -1.390 -3.239 -2.303 -1.390 -3.239 -2.303 0.0005 0.0003 0.0001 0.0000
S -4.522 -2.132 -2.123 -4.522 -2.132 -2.123 0.0001 0.0001 0.0002 0.0000
H 3.953 4.173 2.419 3.953 4.173 2.419 0.0001 -0.0001 0.0003 0.0000
H 4.017 1.092 4.063 4.017 1.092 4.063 0.0007 0.0000 0.0006 0.0000
H -0.121 2.324 -2.427 -0.121 2.324 -2.427 0.0062 0.0216 0.0161 0.0000
H -2.098 3.542 -0.067 -2.098 3.542 -0.067 0.0248 0.0102 -0.0061 0.0000
H 0.819 5.044 -0.722 0.819 5.044 -0.722 0.0568 0.1078 -0.0079 0.0000
H -2.004 -0.862 2.089 -2.004 -0.862 2.089 -0.0005 -0.0004 0.0000 0.0000
H 0.896 -1.944 3.312 0.896 -1.944 3.312 0.0005 0.0014 0.0000 0.0000
H 2.284 -3.351 -0.952 2.284 -3.351 -0.952 -0.0003 0.0001 0.0001 0.0000
H -0.948 -4.391 -3.929 -0.948 -4.391 -3.929 -0.0001 0.0001 0.0001 0.0000
H -5.450 -3.680 -3.885 -5.450 -3.680 -3.885 -0.0001 -0.0001 0.0000 0.0000

Sum of the work: 0.0239 hartree. Energy above the relaxed shape: 0.0217 hartree